Enthalpies of isomers (computed, gas phase, 298.15 K)

**C8H12N2O2 (±0.2 kcal/mol)**

| isomer | ΔH relative to the lowest isomer listed (kcal/mol) |
| --- | --- |
| C=CC[C@@H]1C(=O)N[C@@H]1NC(C)=O | 0.0 |
| C=CC[C@@H]1C(=O)N[C@H]1NC(C)=O | 0.4 |

**C14H19BN2O4S (±0.3 kcal/mol)**

| isomer | ΔH relative to the lowest isomer listed (kcal/mol) |
| --- | --- |
| COC(=O)c1cc(/N=C/S[C@H]2C[C@@](C)(N)C2)cc(B(O)O)c1 | 0.0 |
| COC(=O)c1cc(/N=C\S[C@H]2C[C@](C)(N)C2)cc(B(O)O)c1 | 1.8 |
| COC(=O)c1cc(/N=C\S[C@H]2C[C@@](C)(N)C2)cc(B(O)O)c1 | 1.9 |
| COC(=O)c1cc(/N=C/S[C@H]2C[C@](C)(N)C2)cc(B(O)O)c1 | 3.4 |

**C7H10BrNS (±0.5 kcal/mol)**

| isomer | ΔH relative to the lowest isomer listed (kcal/mol) |
| --- | --- |
| CC(C)(C)c1nc(Br)cs1 | 0.0 |
| NC[C@@H](Br)Cc1cccs1 | 4.6 |
| NCC[C@@H](Br)c1cccs1 | 6.5 |

**C7H15NO3 (±0.5 kcal/mol)**

| isomer | ΔH relative to the lowest isomer listed (kcal/mol) |
| --- | --- |
| CC(C)(C)COC(=O)[C@@H](N)O | 0.0 |
| CC(C)(C)[C@@H](N)C(=O)OCO | 0.3 |
| COCOC(=O)[C@@H](N)C(C)C | 14.1 |
| CO[C@@H](N)C(=O)OCC(C)C | 14.6 |
| CCCOCOCNC(C)=O | 14.7 |
| CN(C)COCOC[C@@H]1CO1 | 69.7 |

**C8H4F3N3O2 (±0.3 kcal/mol)**

| isomer | ΔH relative to the lowest isomer listed (kcal/mol) |
| --- | --- |
| FC(F)(F)c1onnc1/C=N/c1ccoc1 | 0.0 |
| FC(F)(F)c1onnc1/C=N\c1ccoc1 | 4.0 |

**C11H12O2S (±0.2 kcal/mol)**

| isomer | ΔH relative to the lowest isomer listed (kcal/mol) |
| --- | --- |
| CC(=O)c1cccc(/C=C/[S@@](C)=O)c1 | 0.0 |
| CC(=O)c1cccc(/C=C\[S@@](C)=O)c1 | 3.1 |

**C8H18NO3P (±0.2 kcal/mol)**

| isomer | ΔH relative to the lowest isomer listed (kcal/mol) |
| --- | --- |
| CP(C)C[C@@H]1CO[C@H](CN)C1(O)O | 0.0 |
| CP(C)C[C@@H]1CO[C@@H](CN)C1(O)O | 2.0 |

**C12H10N4O2 (±0.3 kcal/mol)**

| isomer | ΔH relative to the lowest isomer listed (kcal/mol) |
| --- | --- |
| COC(=O)c1cccc(/C=N/c2cncnn2)c1 | 0.0 |
| COC(=O)c1cccc(/C=N\c2cncnn2)c1 | 6.1 |